**Computed acidities (isolated molecules, 298.15 K, ±2 kJ/mol)**

CN=C(CS(C)(=O)=O)C(C)=O

ion formed	atom	deprotonation enthalpy (kJ/mol)
CN=C([CH-]S(C)(=O)=O)C(C)=O	C	1427
[CH2-]C(=O)C(CS(C)(=O)=O)=NC	C	1467
[CH2-]S(=O)(=O)CC(=NC)C(C)=O	C	1498

CN=C(CS(C)=O)OC

ion formed	atom	deprotonation enthalpy (kJ/mol)
CN=C([CH-]S(C)=O)OC	C	1482
[CH2-]S(=O)CC(=NC)OC	C	1546

CN=C(CS)OC

ion formed	atom	deprotonation enthalpy (kJ/mol)
CN=C(C[S-])OC	S	1451